# Geometry of C[Si](C)(C)[C@@H]1C[C@H]2CCC[C@H]2CCS1, C12H24SSi, calculated (gas phase, Å, at the energy minimum)

Rotational constants (GHz): 0.907, 0.356, 0.295

38
C[Si](C)(C)[C@@H]1C[C@H]2CCC[C@H]2CCS1 C12H24SSi
C -0.9354 2.4476 2.5473
Si 0.6416 1.9902 1.6508
C 1.6283 3.5375 1.3181
C 1.6356 0.7814 2.6697
C 0.1651 1.1526 0.0212
C -0.7574 -0.0780 0.2508
C -0.2155 -1.4344 -0.1898
C -1.1589 -2.5663 0.2767
C -1.1753 -3.5792 -0.8653
C -1.1299 -2.6781 -2.0921
C -0.0689 -1.6324 -1.7337
C -0.1786 -0.3774 -2.5883
C 1.0508 0.5214 -2.5522
S 1.6931 0.8140 -0.8848
H -1.5520 3.1128 1.9407
H -1.5354 1.5737 2.8018
H -0.7014 2.9702 3.4766
H 2.5858 3.3029 0.8539
H 1.8200 4.0788 2.2463
H 1.0890 4.2076 0.6464
H 2.5568 0.5079 2.1531
H 1.0742 -0.1356 2.8575
H 1.9055 1.2111 3.6357
H -0.3741 1.9102 -0.5575
H -1.7169 0.0970 -0.2438
H -0.9976 -0.1669 1.3156
H 0.7650 -1.5664 0.2676
H -2.1683 -2.1669 0.4110
H -0.8504 -2.9923 1.2309
H -0.2775 -4.2009 -0.8334
H -2.0406 -4.2399 -0.8390
H -2.1000 -2.1868 -2.2213
H -0.8993 -3.2019 -3.0196
H 0.9151 -2.0768 -1.9149
H -0.3503 -0.6677 -3.6291
H -1.0594 0.1948 -2.2886
H 0.8379 1.4788 -3.0290
H 1.8794 0.0572 -3.0894